Electron affinities of radicals (computed, gas phase, 298.15 K, ±2 kJ/mol)

radical: anion, electron affinity (kJ/mol)
- CCC=CC[NH]: CCC=CC[NH-], 81.3
- C=CCC1[N]C1c1ccc(C)cc1: C=CCC1[N-]C1c1ccc(C)cc1, 135.7
- [CH2]C(=O)NC1CCC(=O)C(C(=O)OC)C1: [CH2-]C(=O)NC1CCC(=O)C(C(=O)OC)C1, 184.0
- [CH2]C(=O)NCC(N)CCO: [CH2-]C(=O)NCC(N)CCO, 195.1
- CC(=O)NCC([NH])CCO: CC(=O)NCC([NH-])CCO, 202.9
- COC(=O)C1CC(NC(C)=O)C[CH]C1=O: COC(=O)C1CC(NC(C)=O)C[CH-]C1=O, 219.9
- N#C[CH]C1COOO1: N#C[CH-]C1COOO1, 239.0
- COC(=O)[C]1CC(NC(C)=O)CCC1=O: COC(=O)[C-]1CC(NC(C)=O)CCC1=O, 263.5
- CC(=O)[N]CC(N)CCO: CC(=O)[N-]CC(N)CCO, 306.0
- COC(=O)C1CC([N]C(C)=O)CCC1=O: COC(=O)C1CC([N-]C(C)=O)CCC1=O, 310.4